## Isomers (calculated, gas phase, 298.15 K, ±0.014 eV)

### C11H15N5O6

isomer: relative enthalpy (eV)
O=COC[C@](O)(C(=O)Nc1cnno1)[C@H]1C[C@@H](/C=N\O)CN1: 0.137
O=COC[C@](O)(C(=O)Nc1cnno1)[C@H]1C[C@H](/C=N/O)CN1: 0.027
O=COC[C@](O)(C(=O)Nc1cnno1)[C@H]1C[C@H](/C=N\O)CN1: 0.053
O=COC[C@](O)(C(=O)Nc1cnno1)[C@H]1C[C@@H](/C=N/O)CN1: 0.000

### C16H23N3O4

Cc1cc(C)c(C(=O)O)c(NCN2CC[C@H](C)[C@@H]([N+](=O)[O-])C2)c1: 0.000
Cc1cc(C)c(C(=O)O)c(NCN2CC[C@H](C)[C@H]([N+](=O)[O-])C2)c1: 0.140